# Calculated molecules in contact (gas phase, best geometry found, against the relaxed molecules far apart, machine-learned potential, ±0.1 kcal/mol)

pair	interaction energy (kcal/mol)	closest contact
[SiH3]CCBr with c1ccoc1	-4.7	H···O 2.68 Å
[Cl-] with C1CCCC1	-7.7	Cl···H 2.77 Å
C[C@@H](Cl)N(C)C with C#N	-5.2	N···H 2.07 Å
CO/C=C/Br with Fc1ccccc1	-4.6	H···C 2.81 Å